A distorted molecule: computed positions (Å) and forces (kcal/mol/Å, ±0.2); atoms in the order of the SMILES, hydrogens last

**CC(=O)N[C@](O)(C#N)CCCl**

Energy above the relaxed shape: 17.4 kcal/mol

{"atoms": ["C", "C", "O", "N", "C", "O", "C", "N", "C", "C", "Cl", "H", "H", "H", "H", "H", "H", "H", "H", "H"],
 "positions": [[-2.012, 1.448, -1.737], [-1.335, 1.272, -0.408], [-1.45, 2.082, 0.501], [-0.58, 0.149, -0.261], [0.218, -0.039, 0.935], [-0.551, 0.099, 2.087], [1.331, 0.96, 0.938], [2.245, 1.667, 0.922], [0.812, -1.445, 0.985], [1.87, -1.779, -0.046], [1.048, -2.151, -2.005], [-1.932, 0.566, -2.369], [-1.554, 2.295, -2.244], [-3.059, 1.684, -1.565], [-0.422, -0.466, -1.04], [-1.003, 0.954, 1.995], [1.269, -1.53, 1.973], [-0.016, -2.149, 0.941], [2.6, -0.982, -0.16], [2.381, -2.696, 0.23]],
 "forces": [[0.2, -0.4, 0.4], [-0.3, 0.2, -0.7], [0.3, -0.3, 0.5], [1.6, -0.9, 1.9], [-1.9, 2.7, -1.1], [1.1, -1.2, 0.1], [-1.8, -1.8, 0.1], [2.0, 1.2, 0.0], [-6.3, -1.1, -16.6], [-15.5, -3.5, -20.1], [26.5, 13.6, 66.5], [0.1, -0.1, -0.1], [0.0, -0.1, 0.2], [0.1, 0.1, 0.0], [1.0, -2.0, -2.4], [-0.3, 0.5, -0.3], [3.3, -1.7, -1.0], [-0.3, -0.4, 1.4], [-4.2, 0.7, -14.6], [-5.6, -5.5, -14.0]]}

Bond to hydrogen, length, relaxed length, force on H away from its neighbour:
C1–H12 1.088 1.088 0.1
C1–H13 1.088 1.088 -0.2
C1–H14 1.087 1.087 -0.1
N4–H15 1.005 1.005 3.2
O6–H16 0.971 0.971 0.6
C9–H17 1.092 1.092 0.6
C9–H18 1.088 1.088 0.4
C10–H19 1.087 1.087 -0.8
C10–H20 1.085 1.085 -1.5